**Isomers of C15H23N3O4S, calculated (isolated molecules, 298.15 K, from a machine-learned potential, ±4 kJ/mol)**

isomer	ΔH relative to the lowest isomer listed (kJ/mol)
CC(=O)Nc1ccccc1S(=O)(=O)N[C@H]1CNCO[C@H]1C(C)C	0
Cc1ccc(O[C@H](O)S(=O)(=O)N[C@]23CCCC[C@H]2CCC3)nn1	128
CCO[C@H](O[C@H]1CCCc2nncnc21)S(=O)(=O)C1CCCC1	210
CC(C)[C@H]1CCC[C@H](S(=O)(=O)[C@@H](C=O)/N=C/c2cnon2)CC1	372